## Enthalpies of isomers (computed, isolated molecules, 298.15 K)

### C8H16N2O2 (±0.9 kJ/mol)

isomer: enthalpy above the lowest of these (kJ/mol)
CC(C)/C=N\OC(=O)CN(C)C: 2
CC(C)/C=N/OC(=O)CN(C)C: 0

### C12H15NO2 (±1 kJ/mol)

C=C(C)/C(Cc1ccc(OC)cc1)=N/O: 0
C=C(C)/C(Cc1ccc(OC)cc1)=N\O: 12

### C13H10O2 (±3 kJ/mol)

C(=COc1ccccc1)=Cc1ccco1: 351
CC(=O)c1cccc2ccc(C=O)cc12: 72
O=C(O)c1ccc(-c2ccccc2)cc1: 0
Cc1ccc(C2=CC(=O)C=CC2=O)cc1: 146

### C12H11N7O2S2 (±4 kJ/mol)

O=S(=O)(NCc1ncc(/N=C/c2nncs2)[nH]1)c1ccccn1: 37
O=C(O)n1nnc(CSc2cn(CSc3ccccn3)cn2)n1: 0

### C13H12ClF3N2O3 (±1.3 kJ/mol)

C/C(OC(F)(F)F)=C(\Cl)c1nnc(C(=O)O)c2c1CCCC2: 1
C/C(OC(F)(F)F)=C(/Cl)c1nnc(C(=O)O)c2c1CCCC2: 0

### C9H11NS (±2 kJ/mol)

CSc1cc(C2CC2)ccn1: 50
C=Cc1cc(CC)cc(S)n1: 0

### C8H15N (±0.8 kJ/mol)

CN1C[C@@H]2CCC[C@H]2C1: 52
CN1C[C@H]2CCC[C@H]2C1: 0

### C6H8F2O3S (±0.9 kJ/mol)

C[S@@](=O)[C@@H]1COC(=O)[C@H]1C(F)F: 1
C[S@@](=O)[C@@H]1COC(=O)[C@@H]1C(F)F: 14
C[S@@](=O)[C@H]1COC(=O)[C@@H]1C(F)F: 0
C[S@@](=O)[C@H]1COC(=O)[C@H]1C(F)F: 14